## Computed conformers (gas phase, atoms numbered as in the SMILES, hydrogens last, machine-learned potential, ±0.4 kJ/mol)

### CC(C)c1cc2cccc(C(=O)O)c2[nH]1

conformer: shape | ΔE (kJ/mol)
- 1: C1-C2-C4-C5 -118°; C9-C10-C11-O12 180°; C10-C11-O13-H27 -180°; hydrogen bond N15-H···O12 2.17 Å | 0.0
- 2: C1-C2-C4-C5 -61°; C9-C10-C11-O12 179°; C10-C11-O13-H27 -180°; hydrogen bond N15-H···O12 2.18 Å | 3.6
- 3: C1-C2-C4-C5 -117°; C9-C10-C11-O12 0°; C10-C11-O13-H27 180° | 8.2
- 4: C1-C2-C4-C5 -118°; C9-C10-C11-O12 -1°; C10-C11-O13-H27 180° | 9.0
- 5: C1-C2-C4-C5 119°; C9-C10-C11-O12 -180°; C10-C11-O13-H27 0°; hydrogen bond N15-H···O12 2.11 Å | 20.3

### CC(C)c1cc2cccc(C(C)C)c2[nH]1

- 1: C1-C2-C4-C5 -8°; C9-C10-C11-C12 -60° | 0.0
- 2: C1-C2-C4-C5 120°; C9-C10-C11-C12 117° | 0.1
- 3: C1-C2-C4-C5 -118°; C9-C10-C11-C12 -63° | 0.9
- 4: C1-C2-C4-C5 -63°; C9-C10-C11-C12 117° | 3.6

### CC(C)c1cc2cccc(C=O)c2[nH]1

- 1: C1-C2-C4-C5 118°; C9-C10-C11-O12 180°; hydrogen bond N14-H···O12 2.23 Å | 0.0
- 2: C1-C2-C4-C5 -63°; C9-C10-C11-O12 -180°; hydrogen bond N14-H···O12 2.23 Å | 3.6
- 3: C1-C2-C4-C5 -118°; C9-C10-C11-O12 0° | 27.8
- 4: C1-C2-C4-C5 61°; C9-C10-C11-O12 0° | 31.0

### CC(C)c1cccc2cc(-c3ccccc3)[nH]c12

- 1: C1-C2-C4-C5 -118°; C9-C10-C11-C12 154° | 0.0
- 2: C1-C2-C4-C5 -65°; C9-C10-C11-C12 -154° | 0.6

### CC(C)c1cccc2cc(Br)[nH]c12

- 1: C1-C2-C4-C5 -117° | 0.0
- 2: C1-C2-C4-C5 -62° | 0.2

### CC(C)c1cccc2cc(C#N)[nH]c12

- 1: C1-C2-C4-C5 117° | 0.0
- 2: C1-C2-C4-C5 -62° | 0.3